Geometry and vibrations, computed (isolated molecules, Å, at the energy minimum)

**O=C1OC[C@H](B(O)O)[C@H]1CF, C5H8BFO4**

19
O=C1OC[C@H](B(O)O)[C@H]1CF C5H8BFO4
H 2.09 0.97 -0.62
C 0.11 -0.93 0.15
O 0.43 2.83 0.47
C 0.92 -1.61 -0.95
H -0.89 0.52 -1.06
C -0.03 0.51 -0.38
O 1.03 -2.78 -1.14
C 1.24 0.64 -1.21
H 0.72 -0.96 1.06
C -1.16 -1.70 0.38
O -1.03 1.55 1.78
O 1.52 -0.68 -1.72
H 1.13 1.31 -2.07
H -1.81 -1.67 -0.49
H -1.46 0.69 1.86
B -0.23 1.66 0.69
H 0.23 3.48 1.15
F -1.87 -1.11 1.44
H -0.95 -2.73 0.66

Frequencies (harmonic, cm-1): 49, 61, 116, 164, 173, 193, 234, 318, 327, 412, 444, 535, 585, 590, 636, 672, 699, 716, 826, 908, 941, 982, 1026, 1036, 1057, 1071, 1094, 1126, 1169, 1200, 1209, 1236, 1277, 1288, 1312, 1363, 1400, 1419, 1428, 1444, 1520, 1532, 1836, 3004, 3036, 3075, 3080, 3153, 3156, 3804, 3850
Zero-point energy: 3.954 eV
Entropy at 298.15 K (vibrations below 60 cm^-1 counted as 60): 422.8 J/(mol K)
Rotational constants (GHz): 1.467, 0.934, 0.592

**FC(F)[C@H]1C[C@H]1CC(F)(F)F, C6H7F5**

18
FC(F)[C@H]1C[C@H]1CC(F)(F)F C6H7F5
H 2.38 -1.47 -0.35
F 1.81 1.27 2.30
C 0.44 -0.44 -0.73
H 0.20 1.91 1.32
H 0.70 -0.31 -1.77
C -1.02 -0.74 -0.51
H 2.02 1.01 -0.25
C 1.48 -1.11 0.12
F -3.21 0.07 -0.83
C 0.76 0.99 1.48
C -1.91 0.38 -0.98
F -1.70 1.51 -0.31
C 1.27 0.38 0.22
H -1.25 -0.92 0.53
H 1.12 -1.69 0.96
F -0.05 0.13 2.16
H -1.31 -1.63 -1.08
F -1.72 0.66 -2.28

Frequencies (harmonic, cm-1): 46, 62, 82, 141, 180, 242, 272, 341, 378, 407, 473, 544, 551, 579, 651, 681, 807, 846, 850, 911, 920, 993, 1053, 1057, 1078, 1103, 1126, 1145, 1184, 1193, 1212, 1251, 1291, 1316, 1380, 1389, 1416, 1446, 1458, 1486, 1518, 3081, 3124, 3150, 3156, 3174, 3186, 3250
Zero-point energy: 3.545 eV
Entropy at 298.15 K (vibrations below 60 cm^-1 counted as 60): 421.8 J/(mol K)
Rotational constants (GHz): 1.970, 0.662, 0.597

**C[Si@](CN)(c1nnccc1C#N)[C@H](/C=N\O)S(N)(=O)=O, C9H14N6O3SSi**

34
C[Si@](CN)(c1nnccc1C#N)[C@H](/C=N\O)S(N)(=O)=O C9H14N6O3SSi
C -1.61 0.20 0.13
H -0.44 2.97 -1.07
N -1.63 -0.04 2.78
Si 0.19 0.74 -0.22
H -2.75 1.71 1.32
H -1.88 -0.37 -0.76
C 2.86 -1.28 0.34
H 1.52 -0.31 2.40
O -0.43 -1.72 1.32
H 1.77 1.08 3.19
C 0.93 -0.76 -1.12
H 2.17 1.56 0.90
N 3.53 -1.06 1.26
H 1.18 2.51 -1.61
C -2.58 1.32 0.32
C 2.04 -1.56 -0.80
H 3.18 -3.27 -1.42
H -0.66 0.21 3.03
N 1.14 0.62 2.54
S -1.66 -0.98 1.45
H -2.20 -0.43 3.51
C 2.34 -2.63 -1.62
H 0.72 2.35 1.46
C 1.51 -2.83 -2.72
C 1.15 1.37 1.27
H -3.56 1.82 -2.43
N -3.24 1.90 -0.60
N 0.47 -2.05 -3.01
C 0.17 2.14 -1.44
H -0.25 1.80 -2.38
O -2.95 1.35 -1.86
N 0.19 -1.03 -2.21
H 1.68 -3.65 -3.41
O -2.91 -1.68 1.46

Frequencies (harmonic, cm-1): 18, 36, 55, 66, 84, 108, 113, 125, 134, 150, 157, 168, 178, 188, 205, 219, 241, 246, 256, 302, 328, 346, 357, 364, 392, 405, 434, 447, 462, 489, 500, 532, 569, 582, 584, 624, 654, 696, 731, 739, 760, 777, 783, 818, 830, 844, 852, 870, 917, 934, 955, 988, 996, 1031, 1091, 1100, 1109, 1125, 1140, 1150, 1161, 1167, 1181, 1240, 1251, 1286, 1293, 1328, 1347, 1378, 1381, 1389, 1440, 1457, 1463, 1477, 1572, 1589, 1600, 1669, 1690, 2282, 2970, 3034, 3035, 3051, 3115, 3142, 3201, 3204, 3217, 3231, 3501, 3578, 3613, 3842
Zero-point energy: 6.803 eV
Entropy at 298.15 K (vibrations below 60 cm^-1 counted as 60): 631.7 J/(mol K)
Rotational constants (GHz): 0.386, 0.267, 0.229